# Conformers of C(=C/[C@@H]1CCSO1)/[C@H]1C[C@@H]2CNCC[C@H]2CN1, calculated (isolated molecules, atoms numbered as in the SMILES, hydrogens last, ±0.1 kcal/mol)

conformer: shape | relative energy (kcal/mol)
1: C1-C2-C3-C4 -118°; C2-C1-C8-C9 -147°; C1 on C8 axial; C11 on C10 equatorial; C14 on C15 equatorial; C9 on C10 equatorial; C16 on C15 equatorial | 0.00
2: C1-C2-C3-C4 -107°; C2-C1-C8-C9 -148°; C1 on C8 axial; C11 on C10 equatorial; C14 on C15 equatorial; C9 on C10 equatorial; C16 on C15 equatorial | 0.09
3: C1-C2-C3-C4 -116°; C2-C1-C8-C9 75°; C1 on C8 axial; C11 on C10 equatorial; C14 on C15 equatorial; C9 on C10 equatorial; C16 on C15 equatorial | 0.32
4: C1-C2-C3-C4 -121°; C2-C1-C8-C9 11°; C1 on C8 axial; C11 on C10 equatorial; C14 on C15 equatorial; C9 on C10 equatorial; C16 on C15 equatorial | 1.78